Tautomers, calculated (gas phase, 298.15 K, machine-learned potential, ±0.02 eV)

tautomer A         tautomer B         ΔH (A to B) (eV)  ΔG (A to B) (eV)
CC(=O)C(O)OCN(C)C  CC(O)C(=O)OCN(C)C  -0.611            -0.590
C=C(O)C(O)OCN(C)C  CC(O)C(=O)OCN(C)C  -1.148            -1.183
CC(O)=C(O)OCN(C)C  CC(O)C(=O)OCN(C)C  -1.072            -1.093